Conformers, calculated (isolated molecules, atoms numbered as in the SMILES, hydrogens last, from a machine-learned potential, ±0.004 eV)

**CP(C)/C=C\C=N/Cc1ccccc1**

conformer	shape	relative energy (eV)
1	C1-P2-C4-C5 -178°; C4-C5-C6-N7 169°; C6-N7-C8-C9 -176°; N7-C8-C9-C10 177°	0.000
2	C1-P2-C4-C5 176°; C4-C5-C6-N7 168°; C6-N7-C8-C9 -75°; N7-C8-C9-C10 143°	0.000
3	C1-P2-C4-C5 177°; C4-C5-C6-N7 173°; C6-N7-C8-C9 80°; N7-C8-C9-C10 -148°	0.001
4	C1-P2-C4-C5 173°; C4-C5-C6-N7 -156°; C6-N7-C8-C9 70°; N7-C8-C9-C10 39°	0.001

**CP(C)/C=C\C=N\Cc1ccccc1**

conformer	shape	relative energy (eV)
1	C1-P2-C4-C5 128°; C4-C5-C6-N7 180°; C6-N7-C8-C9 -124°; N7-C8-C9-C10 130°	0.000
2	C1-P2-C4-C5 129°; C4-C5-C6-N7 -180°; C6-N7-C8-C9 -115°; N7-C8-C9-C10 -69°	0.003
3	C1-P2-C4-C5 131°; C4-C5-C6-N7 -179°; C6-N7-C8-C9 121°; N7-C8-C9-C10 -112°	0.003
4	C1-P2-C4-C5 129°; C4-C5-C6-N7 -180°; C6-N7-C8-C9 -116°; N7-C8-C9-C10 -85°	0.006
5	C1-P2-C4-C5 131°; C4-C5-C6-N7 -179°; C6-N7-C8-C9 -120°; N7-C8-C9-C10 28°	0.008

**CP(C)/C=C/C=N/Cl**

conformer	shape	relative energy (eV)
1	C1-P2-C4-C5 -125°; C4-C5-C6-N7 -179°	0.000
2	C1-P2-C4-C5 -173°; C4-C5-C6-N7 -180°	0.071
3	C1-P2-C4-C5 22°; C4-C5-C6-N7 -13°	0.128
4	C1-P2-C4-C5 127°; C4-C5-C6-N7 7°	0.153

**CP(C)/C=C/C=N\Cl**

conformer	shape	relative energy (eV)
1	C1-P2-C4-C5 -126°; C4-C5-C6-N7 -179°	0.000
2	C1-P2-C4-C5 -50°; C4-C5-C6-N7 -180°	0.157
3	C1-P2-C4-C5 24°; C4-C5-C6-N7 29°	0.206
4	C1-P2-C4-C5 -131°; C4-C5-C6-N7 -36°	0.233

**CP(C)/C=C\C=N\Cl**

conformer	shape	relative energy (eV)
1	C1-P2-C4-C5 129°; C4-C5-C6-N7 180°	0.000
2	C1-P2-C4-C5 86°; C4-C5-C6-N7 -21°	0.095
3	C1-P2-C4-C5 -52°; C4-C5-C6-N7 180°	0.228
4	C1-P2-C4-C5 -132°; C4-C5-C6-N7 57°	0.304

**CP(C)/C=C\C=N/F**

conformer	shape	relative energy (eV)
1	C1-P2-C4-C5 -125°; C4-C5-C6-N7 178°	0.000
2	C1-P2-C4-C5 52°; C4-C5-C6-N7 180°	0.242